Conformers, computed (gas phase, atoms numbered as in the SMILES, hydrogens last, machine-learned potential, ±0.4 kJ/mol)

C[C@@H]1C[C@H](N)C[C@H](/C=C/C(C)(C)C)[C@@H]1Br

conformer,shape,relative energy (kJ/mol)
1,C3-C4-N5-H23 -63°; C6-C7-C8-C9 118°; C8-C9-C10-C11 -2°; C1 on C2 equatorial; N5 on C4 equatorial; C8 on C7 equatorial; Br15 on C14 axial,0.00
2,C3-C4-N5-H23 -61°; C6-C7-C8-C9 119°; C8-C9-C10-C11 119°; C1 on C2 equatorial; N5 on C4 equatorial; C8 on C7 equatorial; Br15 on C14 axial,0.43
3,C3-C4-N5-H23 179°; C6-C7-C8-C9 124°; C8-C9-C10-C11 0°; C1 on C2 equatorial; N5 on C4 equatorial; C8 on C7 equatorial; Br15 on C14 axial,0.80
4,C3-C4-N5-H23 -63°; C6-C7-C8-C9 -4°; C8-C9-C10-C11 -4°; C1 on C2 equatorial; N5 on C4 equatorial; C8 on C7 equatorial; Br15 on C14 axial,2.48
5,C3-C4-N5-H23 60°; C6-C7-C8-C9 -2°; C8-C9-C10-C11 120°; C1 on C2 equatorial; N5 on C4 equatorial; C8 on C7 equatorial; Br15 on C14 axial,3.17

C[C@@H]1C[C@@H](/N=C(\O)c2cccnc2)[C@@H](P(C)C)C1

conformer,shape,relative energy (kJ/mol)
1,C3-C4-N5-C6 -150°; N5-C6-O7-H26 -34°; N5-C6-C8-C9 -9°; C4-C14-P15-C16 -166°,0.00
2,C3-C4-N5-C6 -89°; N5-C6-O7-H26 4°; N5-C6-C8-C9 8°; C4-C14-P15-C16 -165°,4.75
3,C3-C4-N5-C6 -117°; N5-C6-O7-H26 4°; N5-C6-C8-C9 -172°; C4-C14-P15-C16 -63°,6.65
4,C3-C4-N5-C6 -88°; N5-C6-O7-H26 -1°; N5-C6-C8-C9 175°; C4-C14-P15-C16 -171°,7.16
5,C3-C4-N5-C6 -157°; N5-C6-O7-H26 -1°; N5-C6-C8-C9 -2°; C4-C14-P15-C16 -80°,8.84

C[C@@H]1C[C@@H](P(C)C)[C@H](/N=C(\O)c2cccnc2)C1

conformer,shape,relative energy (kJ/mol)
1,C3-C4-P5-C6 39°; C4-C8-N9-C10 83°; N9-C10-O11-H33 -20°; N9-C10-C12-C13 -4°,0.00
2,C3-C4-P5-C6 39°; C4-C8-N9-C10 84°; N9-C10-O11-H33 -20°; N9-C10-C12-C13 176°,0.51
3,C3-C4-P5-C6 -51°; C4-C8-N9-C10 96°; N9-C10-O11-H33 -18°; N9-C10-C12-C13 -7°,5.08
4,C3-C4-P5-C6 -50°; C4-C8-N9-C10 96°; N9-C10-O11-H33 -18°; N9-C10-C12-C13 174°,5.65
5,C3-C4-P5-C6 -71°; C4-C8-N9-C10 158°; N9-C10-O11-H33 1°; N9-C10-C12-C13 4°,9.96

C[C@H]1C[C@@H](P(C)C)[C@H](/N=C(/O)c2cccnc2)C1

conformer,shape,relative energy (kJ/mol)
1,C3-C4-P5-C6 -71°; C4-C8-N9-C10 134°; N9-C10-O11-H33 2°; N9-C10-C12-C13 -136°,0.00
2,C3-C4-P5-C6 -66°; C4-C8-N9-C10 130°; N9-C10-O11-H33 1°; N9-C10-C12-C13 -133°,2.48
3,C3-C4-P5-C6 -60°; C4-C8-N9-C10 130°; N9-C10-O11-H33 -2°; N9-C10-C12-C13 131°,2.98
4,C3-C4-P5-C6 -165°; C4-C8-N9-C10 131°; N9-C10-O11-H33 2°; N9-C10-C12-C13 48°,3.95
5,C3-C4-P5-C6 177°; C4-C8-N9-C10 131°; N9-C10-O11-H33 2°; N9-C10-C12-C13 49°,4.14

C[C@@H]1C[C@@](/N=C/n2nccn2)(C(=O)c2ccoc2)C[C@H](Br)CN1

conformer,shape,relative energy (kJ/mol)
1,C3-C4-N5-C6 10°; N5-C6-N7-N8 176°; C3-C4-C12-O13 11°; C4-C12-C14-C15 15°,0.00
2,C3-C4-N5-C6 -147°; N5-C6-N7-N8 -176°; C3-C4-C12-O13 97°; C4-C12-C14-C15 172°,1.74
3,C3-C4-N5-C6 7°; N5-C6-N7-N8 178°; C3-C4-C12-O13 9°; C4-C12-C14-C15 18°,4.86
4,C3-C4-N5-C6 68°; N5-C6-N7-N8 177°; C3-C4-C12-O13 9°; C4-C12-C14-C15 -169°; hydrogen bond N23-H···O13 2.27 Å,7.36
5,C3-C4-N5-C6 169°; N5-C6-N7-N8 -179°; C3-C4-C12-O13 112°; C4-C12-C14-C15 -3°,11.52

C[C@@H]1C[C@@H](/N=N/c2cccc(Oc3ccccc3)c2)CCS1

conformer,shape,relative energy (kJ/mol)
1,C3-C4-N5-N6 -110°; N5-N6-C7-C8 -176°; C10-C11-O12-C13 175°; C11-O12-C13-C14 -84°; C1 on C2 equatorial; N5 on C4 axial,0.00
2,C3-C4-N5-N6 -117°; N5-N6-C7-C8 -179°; C10-C11-O12-C13 168°; C11-O12-C13-C14 114°; C1 on C2 axial; N5 on C4 equatorial,5.43
3,C3-C4-N5-N6 -112°; N5-N6-C7-C8 7°; C10-C11-O12-C13 -147°; C11-O12-C13-C14 46°; C1 on C2 axial; N5 on C4 equatorial,7.55
4,C3-C4-N5-N6 -118°; N5-N6-C7-C8 -7°; C10-C11-O12-C13 140°; C11-O12-C13-C14 146°; C1 on C2 axial; N5 on C4 equatorial,7.58
5,C3-C4-N5-N6 -110°; N5-N6-C7-C8 4°; C10-C11-O12-C13 148°; C11-O12-C13-C14 138°; C1 on C2 axial; N5 on C4 equatorial,7.63